Computed vibrations (gas phase, harmonic)

CC(C)(C)C(O)(O)CC(F)(F)F, C7H13F3O2

Frequencies (harmonic, cm-1): 41, 62, 108, 143, 220, 223, 246, 267, 290, 308, 313, 319, 341, 358, 376, 401, 417, 464, 511, 531, 544, 554, 611, 664, 791, 843, 863, 914, 956, 956, 965, 998, 1028, 1042, 1073, 1117, 1160, 1207, 1255, 1268, 1282, 1292, 1336, 1365, 1373, 1403, 1404, 1430, 1450, 1474, 1492, 1499, 1501, 1516, 1520, 1534, 3035, 3038, 3042, 3101, 3103, 3106, 3113, 3128, 3134, 3138, 3164, 3823, 3826
Zero-point energy: 534.6 kJ/mol
Entropy at 298.15 K (vibrations below 60 cm^-1 counted as 60): 464.3 J/(mol K)
Rotational constants (GHz): 1.669, 0.571, 0.562

CC(C)(C)C(O)(O)CCl, C6H13ClO2

Frequencies (harmonic, cm-1): 53, 104, 170, 215, 248, 256, 272, 276, 302, 328, 357, 360, 390, 424, 453, 512, 534, 586, 733, 782, 852, 914, 956, 958, 970, 992, 1037, 1045, 1104, 1178, 1229, 1253, 1263, 1286, 1290, 1300, 1401, 1402, 1426, 1452, 1483, 1487, 1498, 1502, 1513, 1515, 1536, 3036, 3039, 3046, 3102, 3106, 3122, 3123, 3134, 3135, 3145, 3198, 3790, 3794
Zero-point energy: 496.3 kJ/mol
Entropy at 298.15 K (vibrations below 60 cm^-1 counted as 60): 420.6 J/(mol K)
Rotational constants (GHz): 2.358, 0.868, 0.855